Computed conformers (isolated molecules, atoms numbered as in the SMILES, hydrogens last, ±0.004 eV)

CP(C)[C@](N)(C#N)CC1CCC1:

conformer	shape	energy above the lowest (eV)
1	C1-P2-C4-N5 171°; P2-C4-N5-H19 63°; P2-C4-C8-C9 -174°; C4-C8-C9-C10 -74°	0.000
2	C1-P2-C4-N5 69°; P2-C4-N5-H19 57°; P2-C4-C8-C9 -176°; C4-C8-C9-C10 -174°	0.020
3	C1-P2-C4-N5 178°; P2-C4-N5-H19 -175°; P2-C4-C8-C9 175°; C4-C8-C9-C10 76°	0.034
4	C1-P2-C4-N5 178°; P2-C4-N5-H19 -173°; P2-C4-C8-C9 -180°; C4-C8-C9-C10 -178°	0.051
5	C1-P2-C4-N5 -53°; P2-C4-N5-H19 -68°; P2-C4-C8-C9 60°; C4-C8-C9-C10 -83°	0.053

CP(C)[C@](N)(C#N)CCN:

conformer	shape	energy above the lowest (eV)
1	C1-P2-C4-N5 169°; P2-C4-N5-H17 166°; P2-C4-C8-C9 173°; C4-C8-C9-N10 64°; C8-C9-N10-H23 73°; hydrogen bond N5-H···N10 2.20 Å	0.000
2	C1-P2-C4-N5 68°; P2-C4-N5-H17 -57°; P2-C4-C8-C9 -179°; C4-C8-C9-N10 76°; C8-C9-N10-H23 170°	0.018
3	C1-P2-C4-N5 69°; P2-C4-N5-H17 64°; P2-C4-C8-C9 -177°; C4-C8-C9-N10 -180°; C8-C9-N10-H23 -175°	0.059
4	C1-P2-C4-N5 171°; P2-C4-N5-H17 -63°; P2-C4-C8-C9 -57°; C4-C8-C9-N10 82°; C8-C9-N10-H23 157°	0.062
5	C1-P2-C4-N5 -176°; P2-C4-N5-H17 -167°; P2-C4-C8-C9 -160°; C4-C8-C9-N10 -45°; C8-C9-N10-H23 -177°	0.070

CP(C)[C@](N)(C#N)CCO:

conformer	shape	energy above the lowest (eV)
1	C1-P2-C4-N5 64°; P2-C4-N5-H17 170°; P2-C4-C8-C9 176°; C4-C8-C9-O10 65°; C8-C9-O10-H23 67°; hydrogen bond N5-H···O10 2.14 Å	0.000
2	C1-P2-C4-N5 -53°; P2-C4-N5-H17 -72°; P2-C4-C8-C9 161°; C4-C8-C9-O10 62°; C8-C9-O10-H23 -172°; hydrogen bond N5-H···O10 2.10 Å	0.023
3	C1-P2-C4-N5 171°; P2-C4-N5-H17 -166°; P2-C4-C8-C9 -50°; C4-C8-C9-O10 -63°; C8-C9-O10-H23 173°; hydrogen bond N5-H···O10 2.14 Å	0.053
4	C1-P2-C4-N5 69°; P2-C4-N5-H17 64°; P2-C4-C8-C9 -178°; C4-C8-C9-O10 178°; C8-C9-O10-H23 69°	0.102
5	C1-P2-C4-N5 48°; P2-C4-N5-H17 -69°; P2-C4-C8-C9 58°; C4-C8-C9-O10 176°; C8-C9-O10-H23 -177°	0.123

CP(C)[C@](N)(C#N)Cc1ccc(Cl)cc1:

conformer	shape	energy above the lowest (eV)
1	C1-P2-C4-N5 172°; P2-C4-N5-H22 176°; P2-C4-C8-C9 -170°; C4-C8-C9-C10 -82°	0.000
2	C1-P2-C4-N5 158°; P2-C4-N5-H22 53°; P2-C4-C8-C9 54°; C4-C8-C9-C10 77°	0.032
3	C1-P2-C4-N5 -78°; P2-C4-N5-H22 -56°; P2-C4-C8-C9 -178°; C4-C8-C9-C10 -86°	0.040
4	C1-P2-C4-N5 68°; P2-C4-N5-H22 -175°; P2-C4-C8-C9 -66°; C4-C8-C9-C10 -91°	0.069
5	C1-P2-C4-N5 57°; P2-C4-N5-H22 -173°; P2-C4-C8-C9 -180°; C4-C8-C9-C10 -83°	0.112

CP(C)[C@](N)(C#N)Cc1ccc(F)cc1:

conformer	shape	energy above the lowest (eV)
1	C1-P2-C4-N5 70°; P2-C4-N5-H22 176°; P2-C4-C8-C9 -170°; C4-C8-C9-C10 96°	0.000
2	C1-P2-C4-N5 -77°; P2-C4-N5-H22 -57°; P2-C4-C8-C9 -178°; C4-C8-C9-C10 93°	0.040
3	C1-P2-C4-N5 57°; P2-C4-N5-H22 61°; P2-C4-C8-C9 56°; C4-C8-C9-C10 -103°	0.055
4	C1-P2-C4-N5 69°; P2-C4-N5-H22 -64°; P2-C4-C8-C9 -64°; C4-C8-C9-C10 -86°	0.058
5	C1-P2-C4-N5 50°; P2-C4-N5-H22 -67°; P2-C4-C8-C9 55°; C4-C8-C9-C10 77°	0.115

CP(C)C[C@](N)(C#N)B(O)O:

conformer	shape	energy above the lowest (eV)
1	C1-P2-C4-C5 -164°; P2-C4-C5-N6 59°; C4-C5-N6-H20 72°; C4-C5-B9-O10 -72°; C5-B9-O10-H22 -180°	0.000
2	C1-P2-C4-C5 96°; P2-C4-C5-N6 -52°; C4-C5-N6-H20 -68°; C4-C5-B9-O10 -62°; C5-B9-O10-H22 7°	0.023
3	C1-P2-C4-C5 -93°; P2-C4-C5-N6 -64°; C4-C5-N6-H20 -52°; C4-C5-B9-O10 -90°; C5-B9-O10-H22 -2°; hydrogen bond O10-H···N6 2.26 Å	0.045
4	C1-P2-C4-C5 96°; P2-C4-C5-N6 -62°; C4-C5-N6-H20 -75°; C4-C5-B9-O10 -140°; C5-B9-O10-H22 -179°	0.116
5	C1-P2-C4-C5 97°; P2-C4-C5-N6 62°; C4-C5-N6-H20 -65°; C4-C5-B9-O10 -155°; C5-B9-O10-H22 -178°	0.157